Bond strengths (computed, isolated molecules, 298.15 K, from a machine-learned potential, ±0.5 kcal/mol)

NCc1cccc(S)c1

bond	radicals formed	bond dissociation enthalpy (kcal/mol)
C-N	[NH2] + [CH2]c1cccc(S)c1	73.2
S-H	NCc1cccc([S])c1 + [H]	80.0
C-H	N[CH]c1cccc(S)c1 + [H]	80.1
C-S	NCc1c[c]ccc1 + [SH]	87.6
C-C	[CH2]N + Sc1c[c]ccc1	95.1
N-H	[NH]Cc1cccc(S)c1 + [H]	100.6
C-H	NCc1c[c]cc(S)c1 + [H]	112.3
C-H	NCc1cc[c]c(S)c1 + [H]	113.0
C-H	NCc1[c]c(S)ccc1 + [H]	113.1
C-H	NCc1[c]ccc(S)c1 + [H]	113.2

CC(C)(CCl)c1ccc(C#N)cc1

bond	radicals formed	bond dissociation enthalpy (kcal/mol)
C-C	C[C](C)c1ccc(C#N)cc1 + [CH2]Cl	73.3
C-C	[CH3] + C[C](CCl)c1ccc(C#N)cc1	75.1
C-Cl	[CH2]C(C)(C)c1ccc(C#N)cc1 + [Cl]	85.0
C-C	C[C](C)CCl + N#Cc1cc[c]cc1	96.6
C-H	CC(C)([CH]Cl)c1ccc(C#N)cc1 + [H]	97.6
C-H	[CH2]C(C)(CCl)c1ccc(C#N)cc1 + [H]	102.3
C-H	CC(C)(CCl)c1[c]cc(C#N)cc1 + [H]	112.0
C-H	CC(C)(CCl)c1c[c]c(C#N)cc1 + [H]	114.3
C-C	CC(C)(CCl)c1cc[c]cc1 + [C]#N	134.2

CP(CBr)C1CNC1

bond	radicals formed	bond dissociation enthalpy (kcal/mol)
C-Br	[CH2]P(C)C1CNC1 + [Br]	66.1
C-P	C[P]C1CNC1 + [CH2]Br	73.4
C-P	C[P]CBr + [CH]1CNC1	74.7
C-P	[CH3] + BrC[P]C1CNC1	74.9
C-H	CP(CBr)C1[CH]NC1 + [H]	92.9
N-H	CP(CBr)C1C[N]C1 + [H]	93.6
C-H	CP([CH]Br)C1CNC1 + [H]	95.3
C-H	CP(CBr)[C]1CNC1 + [H]	95.5
C-H	[CH2]P(CBr)C1CNC1 + [H]	98.5

N=Cc1ccncc1

bond	radicals formed	bond dissociation enthalpy (kcal/mol)
N-H	[N]=Cc1ccncc1 + [H]	91.9
C-H	N=[C]c1ccncc1 + [H]	97.5
C-C	[CH]=N + [c]1ccncc1	103.3
C-H	N=Cc1c[c]ncc1 + [H]	107.8
C-H	N=Cc1[c]cncc1 + [H]	114.7

N#Cc1cccc(C=CCC2CC2)c1

bond	radicals formed	bond dissociation enthalpy (kcal/mol)
C-H	N#Cc1cccc(C=C[CH]C2CC2)c1 + [H]	79.3
C-C	[CH2]C=Cc1cccc(C#N)c1 + [CH]1CC1	79.9
C-C	[CH]=Cc1cccc(C#N)c1 + [CH2]C1CC1	98.6
C-H	N#Cc1cccc([C]=CCC2CC2)c1 + [H]	104.3
C-H	N#Cc1cccc(C=CC[C]2CC2)c1 + [H]	107.0
C-H	N#Cc1cccc(C=[C]CC2CC2)c1 + [H]	107.8
C-H	N#Cc1cccc(C=CCC2[CH]C2)c1 + [H]	108.9
C-H	N#Cc1cc[c]c(C=CCC2CC2)c1 + [H]	112.4
C-H	N#Cc1c[c]cc(C=CCC2CC2)c1 + [H]	113.2
C-H	N#Cc1[c]c(C=CCC2CC2)ccc1 + [H]	113.8
C-H	N#Cc1[c]ccc(C=CCC2CC2)c1 + [H]	114.9
C-C	N#Cc1c[c]ccc1 + [CH]=CCC1CC1	117.7
C-C	[C]#N + [c]1cccc(C=CCC2CC2)c1	133.8

COCC=CC(O)[SiH3]

bond	radicals formed	bond dissociation enthalpy (kcal/mol)
C-Si	COCC=C[CH]O + [SiH3]	59.3
C-O	C[O] + [CH2]C=CC(O)[SiH3]	70.2
C-H	COCC=C[C](O)[SiH3] + [H]	73.7
C-O	COCC=C[CH][SiH3] + [OH]	76.3
C-H	CO[CH]C=CC(O)[SiH3] + [H]	80.2
C-O	[CH3] + [O]CC=CC(O)[SiH3]	84.0
Si-H	COCC=CC(O)[SiH2] + [H]	92.5
C-C	[CH]=CCOC + O[CH][SiH3]	93.0
O-H	COCC=CC([O])[SiH3] + [H]	95.3
C-H	[CH2]OCC=CC(O)[SiH3] + [H]	96.5
C-C	[CH2]OC + [CH]=CC(O)[SiH3]	98.1
C-H	COCC=[C]C(O)[SiH3] + [H]	107.1
C-H	COC[C]=CC(O)[SiH3] + [H]	107.9

COC(=O)C=C(O)C[Si](C)(C)C

bond	radicals formed	bond dissociation enthalpy (kcal/mol)
C-Si	[CH2]C(O)=CC(=O)OC + C[Si](C)C	82.6
C-H	COC(=O)C=C(O)[CH][Si](C)(C)C + [H]	89.3
C-O	[CH3] + C[Si](C)(C)CC(O)=CC([O])=O	90.5
C-Si	COC(=O)C=C(O)C[Si](C)C + [CH3]	92.8
O-H	COC(=O)C=C([O])C[Si](C)(C)C + [H]	93.9
C-H	[CH2]OC(=O)C=C(O)C[Si](C)(C)C + [H]	99.0
C-H	[CH2][Si](C)(C)CC(O)=CC(=O)OC + [H]	101.3
C-O	C[O] + C[Si](C)(C)CC(O)=C[C]=O	102.4
C-C	COC(=O)C=[C]O + [CH2][Si](C)(C)C	104.8
C-H	COC(=O)[C]=C(O)C[Si](C)(C)C + [H]	117.7
C-O	COC(=O)C=[C]C[Si](C)(C)C + [OH]	117.8
C-C	CO[C]=O + [CH]=C(O)C[Si](C)(C)C	118.9

Nc1coc([N+](=O)[O-])n1

bond	radicals formed	bond dissociation enthalpy (kcal/mol)
C-N	Nc1co[c]n1 + O=[N+][O-]	69.3
N-H	[NH]c1coc([N+](=O)[O-])n1 + [H]	90.7
C-N	[NH2] + O=[N+]([O-])c1n[c]co1	112.1
C-H	Nc1[c]oc([N+](=O)[O-])n1 + [H]	122.9